Computed positions (Å), a relaxed molecule. Atoms in the order of the SMILES, hydrogens last

25
C10H12O3
O 2.724 -0.964 1.229
C 1.755 -1.473 0.725
O 1.335 -2.711 1.050
C 0.852 -0.820 -0.294
C 1.638 0.202 -1.118
C 0.778 0.876 -2.161
O 0.282 -0.136 -3.033
C -0.319 -0.188 0.431
C -0.105 0.740 1.451
C -1.181 1.345 2.089
C -2.484 1.031 1.714
C -2.703 0.106 0.699
C -1.625 -0.501 0.062
H 1.934 -3.028 1.736
H 0.468 -1.599 -0.950
H 2.473 -0.300 -1.610
H 2.061 0.956 -0.452
H -0.049 1.407 -1.683
H 1.380 1.601 -2.716
H -0.289 0.277 -3.682
H 0.907 0.981 1.749
H -1.003 2.059 2.881
H -3.320 1.502 2.209
H -3.713 -0.145 0.404
H -1.794 -1.216 -0.731

Bonds of each atom but hydrogen, with their lengths:
O1: C2 1.205
C2: O1 1.205, O3 1.347, C4 1.510
O3: C2 1.347, H14 0.964
C4: C2 1.510, C5 1.530, C8 1.515, H15 1.088
C5: C4 1.530, C6 1.511, H16 1.091, H17 1.091
C6: C5 1.511, O7 1.425, H18 1.093, H19 1.094
O7: C6 1.425, H20 0.958
C8: C4 1.515, C9 1.395, C13 1.393
C9: C8 1.395, C10 1.390, H21 1.082
C10: C9 1.390, C11 1.392, H22 1.081
C11: C10 1.392, C12 1.391, H23 1.080
C12: C11 1.391, C13 1.392, H24 1.082
C13: C8 1.393, C12 1.392, H25 1.081

Double bond: O1=C2
Aromatic bonds: C8:C9, C8:C13, C9:C10, C10:C11, C11:C12, C12:C13

C4 [C@H]: H15, C5, C8 anticlockwise seen from C2

SMILES: O=C(O)[C@H](CCO)c1ccccc1